Computed enthalpies of homolysis (isolated molecules, 298.15 K, some bonds left out, ±0.02 eV):

C#Cc1cc(F)cc(SC)c1

{"bond": "C-S", "radicals_formed": "C#Cc1cc(F)cc([S])c1 + methyl radical ([CH3])", "enthalpy_of_homolysis_ev": 2.983}
{"bond": "C-S", "radicals_formed": "C#Cc1c[c]cc(F)c1 + C[S]", "enthalpy_of_homolysis_ev": 3.764}
{"bond": "C-H", "radicals_formed": "C#Cc1cc(F)cc(S[CH2])c1 + hydrogen atom ([H])", "enthalpy_of_homolysis_ev": 4.093}
{"bond": "C-H", "radicals_formed": "C#Cc1[c]c(SC)cc(F)c1 + hydrogen atom ([H])", "enthalpy_of_homolysis_ev": 4.957}
{"bond": "C-H", "radicals_formed": "C#Cc1cc(F)[c]c(SC)c1 + hydrogen atom ([H])", "enthalpy_of_homolysis_ev": 4.990}
{"bond": "C-H", "radicals_formed": "C#Cc1[c]c(F)cc(SC)c1 + hydrogen atom ([H])", "enthalpy_of_homolysis_ev": 5.083}
{"bond": "C-F", "radicals_formed": "C#Cc1c[c]cc(SC)c1 + fluorine atom ([F])", "enthalpy_of_homolysis_ev": 5.470}
{"bond": "C-H", "radicals_formed": "[C]#Cc1cc(F)cc(SC)c1 + hydrogen atom ([H])", "enthalpy_of_homolysis_ev": 5.709}
{"bond": "C-C", "radicals_formed": "[C]#C + CSc1c[c]cc(F)c1", "enthalpy_of_homolysis_ev": 6.041}

O=C(Nc1cnno1)C12CCSCC1CCN2

{"bond": "C-N", "radicals_formed": "O=[C]C12CCSCC1CCN2 + [NH]c1cnno1", "enthalpy_of_homolysis_ev": 3.540}
{"bond": "C-C", "radicals_formed": "O=[C]Nc1cnno1 + C1CC2CSCC[C]2N1", "enthalpy_of_homolysis_ev": 3.615}
{"bond": "C-H", "radicals_formed": "O=C(Nc1cnno1)C12C[CH]SCC1CCN2 + hydrogen atom ([H])", "enthalpy_of_homolysis_ev": 3.822}
{"bond": "C-H", "radicals_formed": "O=C(Nc1cnno1)C12CCS[CH]C1CCN2 + hydrogen atom ([H])", "enthalpy_of_homolysis_ev": 3.938}
{"bond": "N-H", "radicals_formed": "O=C(Nc1cnno1)C12CCSCC1CC[N]2 + hydrogen atom ([H])", "enthalpy_of_homolysis_ev": 3.964}
{"bond": "C-H", "radicals_formed": "O=C(Nc1cnno1)C12CCSC[C]1CCN2 + hydrogen atom ([H])", "enthalpy_of_homolysis_ev": 4.006}
{"bond": "C-H", "radicals_formed": "O=C(Nc1cnno1)C12CCSCC1C[CH]N2 + hydrogen atom ([H])", "enthalpy_of_homolysis_ev": 4.051}
{"bond": "C-H", "radicals_formed": "O=C(Nc1cnno1)C12CCSCC1[CH]CN2 + hydrogen atom ([H])", "enthalpy_of_homolysis_ev": 4.235}
{"bond": "C-H", "radicals_formed": "O=C(Nc1cnno1)C12[CH]CSCC1CCN2 + hydrogen atom ([H])", "enthalpy_of_homolysis_ev": 4.243}
{"bond": "N-H", "radicals_formed": "O=C([N]c1cnno1)C12CCSCC1CCN2 + hydrogen atom ([H])", "enthalpy_of_homolysis_ev": 4.322}
{"bond": "C-H", "radicals_formed": "O=C(Nc1[c]nno1)C12CCSCC1CCN2 + hydrogen atom ([H])", "enthalpy_of_homolysis_ev": 5.256}

C=CC(O)N=C=O

{"bond": "C-N", "radicals_formed": "C=C[CH]O + [N]=C=O", "enthalpy_of_homolysis_ev": 3.285}
{"bond": "C-H", "radicals_formed": "C=C[C](O)N=C=O + hydrogen atom ([H])", "enthalpy_of_homolysis_ev": 3.376}
{"bond": "C-O", "radicals_formed": "C=C[CH]N=C=O + hydroxyl radical ([OH])", "enthalpy_of_homolysis_ev": 3.429}
{"bond": "C-C", "radicals_formed": "vinyl radical ([CH]=C) + O=C=N[CH]O", "enthalpy_of_homolysis_ev": 4.094}
{"bond": "O-H", "radicals_formed": "C=CC([O])N=C=O + hydrogen atom ([H])", "enthalpy_of_homolysis_ev": 4.632}
{"bond": "C-H", "radicals_formed": "C=[C]C(O)N=C=O + hydrogen atom ([H])", "enthalpy_of_homolysis_ev": 4.827}
{"bond": "C-H", "radicals_formed": "[CH]=CC(O)N=C=O + hydrogen atom ([H])", "enthalpy_of_homolysis_ev": 4.864}

COCc1cccc(C(N)=O)c1

{"bond": "C-O", "radicals_formed": "methoxy radical (C[O]) + [CH2]c1cccc(C(N)=O)c1", "enthalpy_of_homolysis_ev": 3.174}
{"bond": "C-H", "radicals_formed": "CO[CH]c1cccc(C(N)=O)c1 + hydrogen atom ([H])", "enthalpy_of_homolysis_ev": 3.609}
{"bond": "C-O", "radicals_formed": "methyl radical ([CH3]) + NC(=O)c1cccc(C[O])c1", "enthalpy_of_homolysis_ev": 3.634}
{"bond": "C-H", "radicals_formed": "[CH2]OCc1cccc(C(N)=O)c1 + hydrogen atom ([H])", "enthalpy_of_homolysis_ev": 4.195}
{"bond": "C-N", "radicals_formed": "COCc1cccc([C]=O)c1 + amino radical ([NH2])", "enthalpy_of_homolysis_ev": 4.254}
{"bond": "C-C", "radicals_formed": "[CH2]OC + NC(=O)c1c[c]ccc1", "enthalpy_of_homolysis_ev": 4.311}
{"bond": "C-C", "radicals_formed": "COCc1c[c]ccc1 + N[C]=O", "enthalpy_of_homolysis_ev": 4.362}
{"bond": "N-H", "radicals_formed": "COCc1cccc(C([NH])=O)c1 + hydrogen atom ([H])", "enthalpy_of_homolysis_ev": 4.792}
{"bond": "C-H", "radicals_formed": "COCc1cc[c]c(C(N)=O)c1 + hydrogen atom ([H])", "enthalpy_of_homolysis_ev": 4.817}
{"bond": "C-H", "radicals_formed": "COCc1[c]c(C(N)=O)ccc1 + hydrogen atom ([H])", "enthalpy_of_homolysis_ev": 4.818}
{"bond": "C-H", "radicals_formed": "COCc1[c]ccc(C(N)=O)c1 + hydrogen atom ([H])", "enthalpy_of_homolysis_ev": 4.888}
{"bond": "C-H", "radicals_formed": "COCc1c[c]cc(C(N)=O)c1 + hydrogen atom ([H])", "enthalpy_of_homolysis_ev": 4.890}